Conformers (computed, isolated molecules, atoms numbered as in the SMILES, hydrogens last, ±0.1 kcal/mol):

C=C[C@H](N/C=C/OC(F)(F)F)SC

{"conformer": "1", "shape": "C1-C2-C3-N4 6°; C2-C3-N4-C5 73°; C3-N4-C5-C6 5°; C5-C6-O7-C8 120°; C6-O7-C8-F9 58°", "energy_above_the_lowest_kcal_per_mol": 0.00}
{"conformer": "2", "shape": "C1-C2-C3-N4 17°; C2-C3-N4-C5 70°; C3-N4-C5-C6 142°; C5-C6-O7-C8 -115°; C6-O7-C8-F9 -58°", "energy_above_the_lowest_kcal_per_mol": 1.03}
{"conformer": "3", "shape": "C1-C2-C3-N4 -139°; C2-C3-N4-C5 74°; C3-N4-C5-C6 -14°; C5-C6-O7-C8 -122°; C6-O7-C8-F9 -57°", "energy_above_the_lowest_kcal_per_mol": 1.13}
{"conformer": "4", "shape": "C1-C2-C3-N4 -118°; C2-C3-N4-C5 163°; C3-N4-C5-C6 15°; C5-C6-O7-C8 -122°; C6-O7-C8-F9 -177°", "energy_above_the_lowest_kcal_per_mol": 1.32}
{"conformer": "5", "shape": "C1-C2-C3-N4 20°; C2-C3-N4-C5 162°; C3-N4-C5-C6 16°; C5-C6-O7-C8 -1°; C6-O7-C8-F9 -61°", "energy_above_the_lowest_kcal_per_mol": 2.91}

C=C[C@H](N/C=C/OC(F)(F)F)[Si](C)(C)C

{"conformer": "1", "shape": "C1-C2-C3-N4 -143°; C2-C3-N4-C5 75°; C3-N4-C5-C6 -14°; C5-C6-O7-C8 -119°; C6-O7-C8-F9 -177°", "energy_above_the_lowest_kcal_per_mol": 0.00}
{"conformer": "2", "shape": "C1-C2-C3-N4 12°; C2-C3-N4-C5 68°; C3-N4-C5-C6 -152°; C5-C6-O7-C8 111°; C6-O7-C8-F9 176°", "energy_above_the_lowest_kcal_per_mol": 1.20}
{"conformer": "3", "shape": "C1-C2-C3-N4 -136°; C2-C3-N4-C5 64°; C3-N4-C5-C6 143°; C5-C6-O7-C8 -117°; C6-O7-C8-F9 -58°", "energy_above_the_lowest_kcal_per_mol": 1.46}
{"conformer": "4", "shape": "C1-C2-C3-N4 6°; C2-C3-N4-C5 149°; C3-N4-C5-C6 -13°; C5-C6-O7-C8 -112°; C6-O7-C8-F9 -176°", "energy_above_the_lowest_kcal_per_mol": 1.52}
{"conformer": "5", "shape": "C1-C2-C3-N4 -146°; C2-C3-N4-C5 74°; C3-N4-C5-C6 -11°; C5-C6-O7-C8 -9°; C6-O7-C8-F9 -176°", "energy_above_the_lowest_kcal_per_mol": 2.62}

C=C[C@H](N/C=C\OC(F)(F)F)[Si](C)(C)C

{"conformer": "1", "shape": "C1-C2-C3-N4 13°; C2-C3-N4-C5 67°; C3-N4-C5-C6 -153°; C5-C6-O7-C8 -133°; C6-O7-C8-F9 -179°", "energy_above_the_lowest_kcal_per_mol": 0.00}
{"conformer": "2", "shape": "C1-C2-C3-N4 -136°; C2-C3-N4-C5 63°; C3-N4-C5-C6 150°; C5-C6-O7-C8 -132°; C6-O7-C8-F9 -59°", "energy_above_the_lowest_kcal_per_mol": 0.36}
{"conformer": "3", "shape": "C1-C2-C3-N4 -135°; C2-C3-N4-C5 63°; C3-N4-C5-C6 153°; C5-C6-O7-C8 125°; C6-O7-C8-F9 179°", "energy_above_the_lowest_kcal_per_mol": 0.52}
{"conformer": "4", "shape": "C1-C2-C3-N4 -135°; C2-C3-N4-C5 63°; C3-N4-C5-C6 153°; C5-C6-O7-C8 120°; C6-O7-C8-F9 178°", "energy_above_the_lowest_kcal_per_mol": 0.53}
{"conformer": "5", "shape": "C1-C2-C3-N4 -130°; C2-C3-N4-C5 59°; C3-N4-C5-C6 -151°; C5-C6-O7-C8 122°; C6-O7-C8-F9 177°", "energy_above_the_lowest_kcal_per_mol": 1.04}